## Reaction thermochemistry, computed (gas phase, 298.15 K, ±0.8 kcal/mol)

reaction: type | reaction enthalpy (kcal/mol)
- CCCc1cccc(C2CC2)c1 + C (methane) -> CCC (propane) + Cc1cccc(C2CC2)c1: exchange of groups with methane | 2.9
- CCCc1cccc(C2CC2)c1 + [H][H] (hydrogen) -> CCCc1cccc(C(C)C)c1: opening of the three-membered ring with hydrogen | -36.6
- CCCc1cccc(C=[N+]=[N-])c1 + ClCl (chlorine) -> CCC(Cl)c1cccc(C=[N+]=[N-])c1 + Cl (hydrogen chloride): chlorination of a saturated carbon | -30.3
- CCCc1cccc(C=[N+]=[N-])c1 + C (methane) -> CCC (propane) + Cc1cccc(C=[N+]=[N-])c1: exchange of groups with methane | 3.0
- CCCc1cccc(CC(=O)O)c1 + CO (methanol) -> CCCc1cccc(CC(=O)OC)c1 + O (water): esterification with methanol | -5.1
- CCCc1cccc(CC(=O)O)c1 + C (methane) -> CCCc1cccc(CC)c1 + O=CO (formic acid): exchange of groups with methane | 8.5
- CCCc1cccc(N(C)C)c1 + O[N+](=O)[O-] (nitric acid) -> CCCc1cc(N(C)C)ccc1[N+](=O)[O-] + O (water): nitration of the aromatic ring with nitric acid | -31.1
- CCCc1cccc(N(C)C)c1 + O[N+](=O)[O-] (nitric acid) -> CCCc1cc(N(C)C)cc([N+](=O)[O-])c1 + O (water): nitration of the aromatic ring with nitric acid | -32.3
- CCCc1cccc(OC(C)=O)c1 + ClCl (chlorine) -> CCCc1cccc(OC(=O)CCl)c1 + Cl (hydrogen chloride): chlorination of a saturated carbon | -22.7
- CCCc1cccc(OC(C)=O)c1 + ClCl (chlorine) -> CC(=O)Oc1cccc(CCCCl)c1 + Cl (hydrogen chloride): chlorination of a saturated carbon | -29.9
- CCCc1cccc(OC)c1 + ClCl (chlorine) -> CCC(Cl)c1cccc(OC)c1 + Cl (hydrogen chloride): chlorination of a saturated carbon | -30.6
- CCCc1cccc(OC)c1 + C (methane) -> CC (ethane) + CCc1cccc(OC)c1: exchange of groups with methane | 2.9
- CCCc1cccc(ON=O)c1 + ClCl (chlorine) -> CCC(Cl)c1cccc(ON=O)c1 + Cl (hydrogen chloride): chlorination of a saturated carbon | -30.1
- CCCc1cccc(ON=O)c1 + ClCl (chlorine) -> O=NOc1cccc(CCCCl)c1 + Cl (hydrogen chloride): chlorination of a saturated carbon | -29.6
- CCCc1cccc(P(=O)(OC)OC)c1 + ClCl (chlorine) -> CCCc1cc(P(=O)(OC)OC)ccc1Cl + Cl (hydrogen chloride): chlorination of the aromatic ring | -30.0
- CCCc1cccc(P(=O)(OC)OC)c1 + ClCl (chlorine) -> CCCc1cccc(P(=O)(OC)OCCl)c1 + Cl (hydrogen chloride): chlorination of a saturated carbon | -30.1